## Computed enthalpies of homolysis (isolated molecules, 298.15 K, ±0.5 kcal/mol)

### CC#CN(B(O)O)C(=O)O

bond: radicals formed; enthalpy of homolysis (kcal/mol)
C-C: [CH3] (methyl radical) + [C]#CN(B(O)O)C(=O)O; 118.3
C-N: [C]#CC + O=C(O)[N]B(O)O; 128.1
B-N: CC#C[N]C(=O)O + O[B]O; 116.5
B-O: CC#CN([B]O)C(=O)O + [OH] (hydroxyl radical); 150.9
C-N: CC#C[N]B(O)O + O=[C]O; 87.9
C-O: CC#CN([C]=O)B(O)O + [OH] (hydroxyl radical); 111.4
C-H: [CH2]C#CN(B(O)O)C(=O)O + [H] (hydrogen atom); 90.4
O-H: CC#CN(B([O])O)C(=O)O + [H] (hydrogen atom); 120.1
O-H: CC#CN(B(O)O)C([O])=O + [H] (hydrogen atom); 110.9

### C[Si](C)(C)c1cn[nH]c1

C-Si: [CH3] (methyl radical) + C[Si](C)c1cn[nH]c1; 92.0
C-Si: C[Si](C)C + [c]1cn[nH]c1; 113.9
C-H: [CH2][Si](C)(C)c1cn[nH]c1 + [H] (hydrogen atom); 101.3
C-H: C[Si](C)(C)c1[c]n[nH]c1 + [H] (hydrogen atom); 116.6
N-H: C[Si](C)(C)C1=C[N]N=C1 + [H] (hydrogen atom); 108.5
C-H: C[Si](C)(C)c1[c][nH]nc1 + [H] (hydrogen atom); 118.9